**Geometry (computed, gas phase, Å, at the energy minimum)**

33
C12H15FNO3P
H 4.202 -2.054 0.277
C -1.062 -0.897 -1.616
H 1.785 -3.255 0.783
C -1.646 -0.381 0.670
H 1.232 -1.881 1.764
P 2.059 -1.222 -0.451
H -1.484 0.206 1.559
C 1.445 0.464 0.067
O -1.071 2.378 1.820
H -3.573 -2.899 -0.540
C -2.623 -1.370 0.630
H -1.225 1.963 -2.333
C -2.032 -1.892 -1.644
C -0.129 2.237 -0.430
C -0.441 2.867 0.927
C -1.274 2.535 -1.392
H -3.231 -1.553 1.505
H -2.175 -2.478 -2.541
F 1.451 0.596 1.482
N 0.195 0.829 -0.476
H 0.733 2.781 -0.832
C -2.815 -2.129 -0.519
H 3.609 -0.833 1.421
H -0.436 -0.706 -2.476
H -0.205 4.491 1.817
C 3.698 -1.093 0.367
H 0.207 -2.530 0.461
H 4.310 -0.347 -0.140
C -0.864 -0.143 -0.459
O -2.141 3.337 -1.170
C 1.229 -2.317 0.766
H 2.191 1.188 -0.274
O 0.080 4.107 0.977
SMILES: CP(C)[C@H](F)N(c1ccccc1)[C@@H](C=O)C(=O)O